Relaxed molecules: computed positions (Å); atoms in the order of the SMILES, hydrogens last

## CP(C)(=O)CC(=O)OC[N+](=O)[O-]

22
CP(C)(=O)CC(=O)OC[N+](=O)[O-]
C 1.022 -1.032 -1.840
P -0.623 -0.316 -1.855
C -0.394 1.442 -1.575
O -1.444 -0.650 -3.031
C -1.429 -0.952 -0.331
C -0.606 -0.874 0.906
O 0.137 -1.715 1.326
O -0.774 0.334 1.541
C 0.017 0.505 2.664
N 1.440 0.857 2.287
O 1.736 0.924 1.109
O 2.179 1.052 3.232
H 1.545 -0.688 -2.732
H 0.940 -2.117 -1.877
H 1.579 -0.737 -0.954
H -1.369 1.913 -1.469
H 0.101 1.859 -2.452
H 0.209 1.627 -0.689
H -1.647 -1.998 -0.538
H -2.359 -0.398 -0.220
H -0.358 1.353 3.225
H 0.099 -0.391 3.271

Bonds of each atom but hydrogen, with their lengths:
C1: P2 1.794, H13 1.090, H14 1.089, H15 1.087
P2: C1 1.794, C3 1.795, O4 1.473, C5 1.838
C3: P2 1.795, H16 1.088, H17 1.090, H18 1.088
O4: P2 1.473
C5: P2 1.838, C6 1.488, H19 1.088, H20 1.088
C6: C5 1.488, O7 1.198, O8 1.375
O7: C6 1.198
O8: C6 1.375, C9 1.384
C9: O8 1.384, N10 1.514, H21 1.084, H22 1.085
N10: C9 1.514, O11 1.216, O12 1.215
O11: N10 1.216
O12: N10 1.215

Angles: C1–P2–C3 106°, C1–P2–O4 115°, C1–P2–C5 105°, C3–P2–O4 115°, C3–P2–C5 105°, O4–P2–C5 110°, P2–C5–C6 115°, C5–C6–O7 127°, C5–C6–O8 111°, O7–C6–O8 122°, C6–O8–C9 114°, O8–C9–N10 111°, C9–N10–O11 119°, C9–N10–O12 115°, O11–N10–O12 127°

## CN(/C=C/C1CCC1)CF

24
CN(/C=C/C1CCC1)CF
C 2.214 -1.842 -0.339
N 1.204 -1.931 0.694
C 0.206 -0.957 0.704
C 0.157 0.145 -0.055
C -0.914 1.165 0.074
C -1.690 1.607 -1.193
C -1.729 3.039 -0.619
C -0.526 2.655 0.267
C 0.838 -3.218 1.113
F 0.117 -3.925 0.133
H 2.746 -0.896 -0.250
H 2.924 -2.654 -0.205
H 1.783 -1.909 -1.341
H -0.568 -1.140 1.440
H 0.919 0.329 -0.805
H -1.624 0.871 0.850
H -1.041 1.554 -2.068
H -2.629 1.105 -1.416
H -2.625 3.197 -0.020
H -1.612 3.871 -1.309
H -0.479 3.040 1.284
H 0.416 2.866 -0.240
H 0.191 -3.159 1.984
H 1.723 -3.815 1.318

Bonds of each atom but hydrogen, with their lengths:
C1: N2 1.447, H11 1.089, H12 1.087, H13 1.093
N2: C1 1.447, C3 1.395, C9 1.402
C3: N2 1.395, C4 1.339, H14 1.084
C4: C3 1.339, C5 1.485, H15 1.085
C5: C4 1.485, C6 1.550, C8 1.552, H16 1.092
C6: C5 1.550, C7 1.543, H17 1.091, H18 1.088
C7: C6 1.543, C8 1.543, H19 1.089, H20 1.087
C8: C5 1.552, C7 1.543, H21 1.088, H22 1.090
C9: N2 1.402, F10 1.407, H23 1.087, H24 1.087
F10: C9 1.407

Angles: C1–N2–C3 117°, C1–N2–C9 117°, C3–N2–C9 117°, N2–C3–C4 127°, C3–C4–C5 123°, C4–C5–C6 119°, C4–C5–C8 119°, C6–C5–C8 87°, C5–C6–C7 88°, C6–C7–C8 88°, C5–C8–C7 88°, N2–C9–F10 113°

C3=C4 E: N2 and C5 on opposite sides

## NCc1ccc(CC(=O)O)[nH]1

21
NCc1ccc(CC(=O)O)[nH]1
N -1.780 -2.367 -0.487
C -0.384 -2.527 -0.897
C 0.428 -1.384 -0.390
C 1.700 -1.320 0.124
C 1.967 0.045 0.427
C 0.844 0.764 0.093
C 0.605 2.234 0.171
C -0.779 2.617 0.626
O -1.786 1.989 0.422
O -0.785 3.804 1.262
N -0.075 -0.111 -0.419
H -2.357 -3.081 -0.909
H -1.862 -2.470 0.517
H -0.370 -2.540 -1.988
H 0.085 -3.456 -0.557
H 2.364 -2.157 0.261
H 2.874 0.455 0.838
H 1.338 2.694 0.828
H 0.725 2.706 -0.810
H -1.709 3.995 1.468
H -1.045 0.107 -0.577

Bonds of each atom but hydrogen, with their lengths:
N1: C2 1.464, H12 1.010, H13 1.013
C2: N1 1.464, C3 1.491, H14 1.091, H15 1.095
C3: C2 1.491, C4 1.373, N11 1.369
C4: C3 1.373, C5 1.423, H16 1.077
C5: C4 1.423, C6 1.375, H17 1.077
C6: C5 1.375, C7 1.491, N11 1.368
C7: C6 1.491, C8 1.506, H18 1.087, H19 1.095
C8: C7 1.506, O9 1.204, O10 1.347
O9: C8 1.204
O10: C8 1.347, H20 0.966
N11: C3 1.369, C6 1.368, H21 1.007

Angles: N1–C2–C3 110°, C2–C3–C4 132°, C2–C3–N11 120°, C4–C3–N11 108°, C3–C4–C5 107°, C4–C5–C6 107°, C5–C6–C7 129°, C5–C6–N11 108°, C7–C6–N11 123°, C6–C7–C8 114°, C7–C8–O9 126°, C7–C8–O10 112°, O9–C8–O10 122°, C3–N11–C6 110°